Geometry, calculated (isolated molecules, Å, at the energy minimum):

25
C6H14BNO3
C 1.8169 -1.3936 -0.0753
C 0.4145 0.5653 0.0492
H 2.9884 0.8822 0.6883
B -1.7211 -0.6205 0.9062
H -3.4463 -1.0489 1.6588
H -1.7841 1.9342 -0.6793
H 1.9576 1.1093 2.1172
C -0.9324 -0.0475 -0.3482
O -1.0733 -1.0944 1.9973
O -0.3567 0.5384 -3.0807
O -3.0877 -0.6491 0.8632
H 2.4195 -0.9574 -0.8827
H -1.8061 1.9211 -3.1492
C -1.2606 1.1549 -2.5685
H -0.1088 -0.9851 1.8461
H -2.7924 0.6353 -1.2350
H 1.0167 -1.9781 -0.5213
C 2.3610 0.3684 1.4296
H 2.4450 -2.0633 0.5089
H 2.9868 -0.3227 1.9910
H 0.2287 1.4245 0.6995
C -1.7474 0.9508 -1.1612
N 1.2700 -0.3624 0.8000
H 0.9463 0.9337 -0.8394
H -0.7346 -0.8950 -1.0143
SMILES: CN(C)C[C@H](CC=O)B(O)O

24
C7H13NO3
H -1.4746 1.2416 0.1660
H -0.9645 -2.0263 -2.4507
C 1.2732 1.5995 0.7352
C -2.0712 0.0890 1.8297
H 1.5174 -0.9925 0.1224
C 0.3166 0.5007 1.1317
O 2.5474 1.1601 0.6716
H -3.1360 0.3623 1.7289
O 0.9816 2.7492 0.5247
H 3.0842 1.9289 0.4421
H 1.3732 -0.0911 -2.1346
C -0.3800 -2.0626 -1.5331
C 0.3274 0.1778 -1.9195
H 0.0365 -1.5931 0.8779
H 0.6173 0.2144 2.1434
H 0.6077 -2.4878 -1.7699
C -1.1062 1.0291 1.1702
O -1.7537 -0.8938 2.4575
H -0.8803 -2.7256 -0.8298
H -1.1517 1.9762 1.7150
H 0.3039 1.2015 -1.5492
N -0.2867 -0.7291 -0.9647
H -0.2330 0.1508 -2.8522
C 0.4516 -0.7793 0.2872
SMILES: CN(C)C[C@H](CC=O)C(=O)O

32
C12H17NO2
C 0.2775 0.2211 0.8953
H -3.7010 -0.2538 1.0559
H -3.0684 1.8631 -0.9832
O -1.1906 -0.6612 3.2963
C 1.6407 -2.2878 -2.2459
H 0.0487 -0.8373 1.0255
C -0.7515 0.9297 0.0228
H 3.7727 0.6039 -0.8576
H 0.1681 -1.7100 -0.8049
H -2.1605 -1.0959 1.0417
C 1.1478 -1.5003 -1.2057
C -0.8736 0.4890 3.0958
H 0.4177 1.9463 2.1786
C 1.9275 -0.4587 -0.7096
H -2.3913 2.9817 0.2183
O 1.5683 0.3694 0.3138
H 1.0295 -3.0952 -2.6244
C 3.1863 -0.2100 -1.2591
C 3.6614 -0.9998 -2.2929
H 3.2618 -2.6620 -3.6013
C 0.3352 0.8633 2.2703
H -0.3976 1.9542 -0.1054
C -2.7381 -0.3148 0.5525
H 1.2198 0.4908 2.7893
H -1.4386 1.3139 3.5556
C -2.8810 2.0183 0.0895
C 2.8910 -2.0473 -2.7945
H 4.6385 -0.7975 -2.7085
H -2.9077 -0.5953 -0.4975
H -3.8405 2.0456 0.6029
H -0.7952 0.4701 -0.9755
N -2.0568 0.9665 0.6619
SMILES: CN(C)C[C@H](CC=O)Oc1ccccc1

31
C12H17NO
N 0.2537 -1.3983 -2.0329
H 2.4627 1.4132 3.3167
H -1.2022 -2.2926 -3.2234
C -1.0780 -1.9564 -2.1955
C 0.4989 -0.9833 -0.6597
H -1.3924 -0.0296 -0.3107
H -1.8384 -1.2052 -1.9948
H 1.2098 -3.2911 -1.8310
H -1.2513 -2.8142 -1.5267
C -1.1206 0.6416 2.1236
C 1.2479 -2.3749 -2.4407
C 1.4559 1.1975 2.9874
C -0.3356 0.2271 -0.2371
C 1.2198 0.8695 1.6573
H -2.1280 0.4451 1.7821
H -0.9309 3.4007 -1.6382
C -0.8891 0.9698 3.4556
C -0.0714 0.5832 1.2082
H -1.7177 1.0145 4.1484
O -2.2339 2.3074 -0.5779
C -1.1619 2.4551 -1.1155
H 2.2441 -1.9447 -2.3501
H 1.5591 -0.7337 -0.5795
H 1.0844 -2.6504 -3.4813
H 2.0529 0.8397 0.9661
H 0.5830 1.5040 4.9260
H -0.0197 1.0625 -2.2020
H 0.3094 -1.8083 0.0474
H 0.8732 1.8934 -0.9490
C 0.4007 1.2475 3.8921
C -0.0844 1.4108 -1.1649
SMILES: CN(C)C[C@H](CC=O)c1ccccc1

24
C7H14FNO
H 2.5008 1.0363 0.4739
H -0.3500 0.5493 -3.0464
H 0.8238 2.6126 1.4712
H 0.6215 1.4879 -0.9404
H -1.5738 -2.1992 -0.9152
C 0.3015 1.7172 1.8397
H 0.6124 -0.9692 -1.3498
C -0.4146 -2.0175 0.8325
C -0.9617 -0.1410 -2.4649
H -0.9947 1.3652 -0.2382
N 0.4907 0.5711 0.9666
H -0.8440 -1.9459 1.8435
H -1.1299 -1.0504 -3.0410
H 2.2656 0.0146 1.9093
H 2.0440 -0.6775 0.3103
C 1.9010 0.2212 0.9049
C -0.0490 0.8347 -0.3580
O 0.6124 -2.6290 0.6432
H 0.6844 1.4848 2.8319
C -0.3255 -0.4508 -1.1305
F -2.2018 0.4651 -2.2787
C -1.1975 -1.3834 -0.2916
H -2.0564 -0.8427 0.1051
H -0.7592 1.9467 1.9227
SMILES: CN(C)C[C@H](CF)CC=O

21
C6H9NO5
H -1.6528 1.2275 -0.1835
N -1.8577 -0.5917 0.7681
H 1.9024 0.4543 3.4318
C 1.3281 0.8587 2.5816
H 2.1604 -0.3360 1.0550
O -0.3816 0.0070 -1.9042
O -1.2812 -1.6290 0.4736
C -0.2217 -0.6850 -3.1502
H 0.7163 1.5391 0.1008
O 0.8846 1.9825 2.6231
H -0.1995 -1.7572 -2.9771
C 0.3464 0.5248 0.2822
C 1.1641 -0.0717 1.4165
O -3.0018 -0.5147 1.1781
O 1.5442 -0.9252 -1.2263
H 0.7328 -1.0102 1.7720
C -1.1226 0.7069 0.6078
H -1.0822 -0.4087 -3.7475
H -1.2627 1.2430 1.5410
C 0.5836 -0.2361 -1.0082
H 0.7008 -0.3783 -3.6348
SMILES: COC(=O)[C@H](CC=O)C[N+](=O)[O-]